**Enthalpies of isomers of C7H8ClN, computed (gas phase, 298.15 K, ±0.008 eV)**

| isomer | ΔH relative to the lowest isomer listed (eV) |
| --- | --- |
| C=C(/C=C\CC#N)CCl | 0.137 |
| C=C(/C=C/CC#N)CCl | 0.000 |